Reaction enthalpies from bond strengths (computed, isolated molecules, 298.15 K, bond dissociation enthalpies in kcal/mol, machine-learned potential, ±0.5 kcal/mol):

COC=C[Si](C)(C)C + CCl (chloromethane) → C (methane) + COC(Cl)=C[Si](C)(C)C; broken H-C in COC=C[Si](C)(C)C 106.7, C-Cl in CCl (chloromethane) 83.6; formed H-C in C (methane) 104.7, C-Cl in COC(Cl)=C[Si](C)(C)C 92.1; ΔH 190.3 - 196.8 = -6.5 kcal/mol

C=CC(O)C(=O)OCCc1ccccc1 + N (ammonia) → NO (hydroxylamine) + C=CCC(=O)OCCc1ccccc1; broken O-C in C=CC(O)C(=O)OCCc1ccccc1 77.2, N-H in N (ammonia) 107.2; formed O-N in NO (hydroxylamine) 63.6, C-H in C=CCC(=O)OCCc1ccccc1 81.4; ΔH 184.4 - 145.0 = 39.4 kcal/mol

CSn1cccc1 + ClCl (chlorine) → CSn1ccc(Cl)c1 + Cl (hydrogen chloride); broken C-H in CSn1cccc1 118.9, Cl-Cl in ClCl (chlorine) 57.8; formed C-Cl in CSn1ccc(Cl)c1 100.9, H-Cl in Cl (hydrogen chloride) 103.0; ΔH 176.7 - 203.9 = -27.2 kcal/mol